# Proton affinities, calculated (gas phase, 298.15 K, from a machine-learned potential, ±2 kJ/mol)

## O=Cc1ccnc(S)n1

{"ion_formed": "O=Cc1ccnc(S)[nH+]1", "atom": "N", "proton_affinity_kj_per_mol": 880}
{"ion_formed": "O=Cc1cc[nH+]c(S)n1", "atom": "N", "proton_affinity_kj_per_mol": 871}
{"ion_formed": "[OH+]=Cc1ccnc(S)n1", "atom": "O", "proton_affinity_kj_per_mol": 803}
{"ion_formed": "O=Cc1ccnc([SH2+])n1", "atom": "S", "proton_affinity_kj_per_mol": 746}

## O=Cc1nccc(Br)n1

{"ion_formed": "O=Cc1nc(Br)cc[nH+]1", "atom": "N", "proton_affinity_kj_per_mol": 881}
{"ion_formed": "O=Cc1nccc(Br)[nH+]1", "atom": "N", "proton_affinity_kj_per_mol": 873}
{"ion_formed": "[OH+]=Cc1nccc(Br)n1", "atom": "O", "proton_affinity_kj_per_mol": 811}